Deprotonation enthalpies (calculated, gas phase, 298.15 K, from a machine-learned potential, ±2 kJ/mol)

FC(F)PCS:

ion formed: atom, deprotonation enthalpy (kJ/mol)
- FC(F)PC[S-]: S, 1419.4

CC(=O)Oc1ncc(O)cn1:

- CC(=O)Oc1ncc([O-])cn1: O, 1384.5
- [CH2-]C(=O)Oc1ncc(O)cn1: C, 1518.6